Calculated bond dissociation enthalpy by substituent (isolated molecules, 298.15 K, machine-learned potential, ±2 kJ/mol)

substituent	molecule	product	bond dissociation enthalpy (kJ/mol)
bromo	CCCNC(=O)c1cccc(Br)c1	CCCN[C]=O + Brc1c[c]ccc1	422
fluoro	CCCNC(=O)c1cccc(F)c1	CCCN[C]=O + Fc1c[c]ccc1	422
H	CCCNC(=O)c1ccccc1	CCCN[C]=O + [c]1ccccc1	422
vinyl	C=Cc1cccc(C(=O)NCCC)c1	C=Cc1c[c]ccc1 + CCCN[C]=O	422
isopropyl	CCCNC(=O)c1cccc(C(C)C)c1	CCCN[C]=O + CC(C)c1c[c]ccc1	423
ethyl	CCCNC(=O)c1cccc(CC)c1	CCCN[C]=O + CCc1c[c]ccc1	423
hydroxymethyl	CCCNC(=O)c1cccc(CO)c1	CCCN[C]=O + OCc1c[c]ccc1	423
ethynyl	C#Cc1cccc(C(=O)NCCC)c1	C#Cc1c[c]ccc1 + CCCN[C]=O	423
phenyl	CCCNC(=O)c1cccc(-c2ccccc2)c1	CCCN[C]=O + [c]1cccc(-c2ccccc2)c1	423
tert-butyl	CCCNC(=O)c1cccc(C(C)(C)C)c1	CCCN[C]=O + CC(C)(C)c1c[c]ccc1	423
cyclopropyl	CCCNC(=O)c1cccc(C2CC2)c1	CCCN[C]=O + [c]1cccc(C2CC2)c1	424
methylthio	CCCNC(=O)c1cccc(SC)c1	CCCN[C]=O + CSc1c[c]ccc1	424
amino	CCCNC(=O)c1cccc(N)c1	CCCN[C]=O + Nc1c[c]ccc1	424
formyl	CCCNC(=O)c1cccc(C=O)c1	CCCN[C]=O + O=Cc1c[c]ccc1	424
methoxy	CCCNC(=O)c1cccc(OC)c1	CCCN[C]=O + COc1c[c]ccc1	424
carboxy	CCCNC(=O)c1cccc(C(=O)O)c1	CCCN[C]=O + O=C(O)c1c[c]ccc1	425
methoxycarbonyl	CCCNC(=O)c1cccc(C(=O)OC)c1	CCCN[C]=O + COC(=O)c1c[c]ccc1	425
methylsulfonyl	CCCNC(=O)c1cccc(S(C)(=O)=O)c1	CCCN[C]=O + CS(=O)(=O)c1c[c]ccc1	425
carbamoyl	CCCNC(=O)c1cccc(C(N)=O)c1	CCCN[C]=O + NC(=O)c1c[c]ccc1	426
acetoxy	CCCNC(=O)c1cccc(OC(C)=O)c1	CCCN[C]=O + CC(=O)Oc1c[c]ccc1	426

substituent	molecule	product	bond dissociation enthalpy (kJ/mol)
H	C#CCCCO	C#CCCC[O] + [H]	439
ethyl	C#CCCC(O)CC	C#CCCC([O])CC + [H]	442
hydroxy	C#CCCC(O)O	C#CCCC([O])O + [H]	443
amino	C#CCCC(N)O	C#CCCC(N)[O] + [H]	445
phenoxy	C#CCCC(O)Oc1ccccc1	C#CCCC([O])Oc1ccccc1 + [H]	445
aminomethyl	C#CCCC(O)CN	C#CCCC([O])CN + [H]	448
hydroxymethyl	C#CCCC(O)CO	C#CCCC([O])CO + [H]	448
fluoromethyl	C#CCCC(O)CF	C#CCCC([O])CF + [H]	453
methylsulfonyl	C#CCCC(O)S(C)(=O)=O	C#CCCC([O])S(C)(=O)=O + [H]	456
carboxymethyl	C#CCCC(O)CC(=O)O	C#CCCC([O])CC(=O)O + [H]	457